## Proton affinities (calculated, isolated molecules, 298.15 K, ±2 kJ/mol)

### CC(O)=CO

ion formed,atom,proton affinity (kJ/mol)
CC(O)=C[OH2+],O,772
CC([OH2+])=CO,O,770

### CC(=O)NC1CCN(S)C(=O)C1

ion formed,atom,proton affinity (kJ/mol)
CC(=O)NC1CCN(S)C(=[OH+])C1,O,941
CC(=[OH+])NC1CCN(S)C(=O)C1,O,886